**Calculated reaction energies (gas phase, 298.15 K, ±2 to 4 kJ/mol)**

| reaction | ΔH (kJ/mol) | Gibbs energy of reaction (kJ/mol) |
| --- | --- | --- |
| COC(NC(=O)c1ccccc1)S(C)(=O)=O + ClCl (chlorine) → COC(NC(=O)c1ccc(Cl)cc1)S(C)(=O)=O + Cl (hydrogen chloride) | -127.6 | -123.5 |
| COC(NC(=O)c1ccccc1)S(C)(=O)=O + ClCl (chlorine) → COC(NC(=O)c1ccccc1Cl)S(C)(=O)=O + Cl (hydrogen chloride) | -112.1 | -108.1 |
| COC(NC(=O)c1ccccc1)S(C)(=O)=O + ClCl (chlorine) → COC(NC(=O)c1ccccc1)S(=O)(=O)CCl + Cl (hydrogen chloride) | -100.8 | -96.4 |
| COC(NC(=O)c1ccccc1)S(C)(=O)=O + O (water) → COC(N)S(C)(=O)=O + O=C(O)c1ccccc1 (benzoic acid) | 2.9 | -4.9 |
| COC(NC(=O)c1ccccc1)S(C)(=O)=O + O[N+](=O)[O-] (nitric acid) → COC(NC(=O)c1ccc([N+](=O)[O-])cc1)S(C)(=O)=O + O (water) | -127.1 | -119.1 |
| COC(NC(=O)c1ccccc1)S(C)(=O)=O + ClCl (chlorine) → COC(Cl)(NC(=O)c1ccccc1)S(C)(=O)=O + Cl (hydrogen chloride) | -108.4 | -101.4 |
| COC(NC(=O)c1ccccc1)S(C)(=O)=O + O[N+](=O)[O-] (nitric acid) → COC(NC(=O)c1ccccc1[N+](=O)[O-])S(C)(=O)=O + O (water) | -108.5 | -100.3 |
| COC(NC(=O)c1ccccc1)S(C)(=O)=O + C (methane) → COC(NC=O)S(C)(=O)=O + Cc1ccccc1 (toluene) | 40.1 | 25.6 |
| C#CCC1C=C(CC(=O)O)C1 + Cl (hydrogen chloride) → C#CCC1CC(CC(=O)O)C1Cl | -87.1 | -41.0 |
| C#CCC1C=C(CC(=O)O)C1 + Cl (hydrogen chloride) → C#CCC1CC(Cl)(CC(=O)O)C1 | -81.1 | -33.0 |
| C#CCC1C=C(CC(=O)O)C1 + BrBr (bromine) → C#CCC1CC(Br)(CC(=O)O)C1Br | -141.7 | -90.7 |
| C#CCC1C=C(CC(=O)O)C1 + Br (hydrogen bromide) → C#CCC1CC(Br)(CC(=O)O)C1 | -85.3 | -36.6 |
| C#CCC1C=C(CC(=O)O)C1 + C (methane) → C#CC (propyne) + CC1C=C(CC(=O)O)C1 | 10.8 | 4.9 |
| C#CCC1C=C(CC(=O)O)C1 + ClCl (chlorine) → C#CCC1C=C(C(Cl)C(=O)O)C1 + Cl (hydrogen chloride) | -102.6 | -100.2 |
| C#CCC1C=C(CC(=O)O)C1 + CN (methylamine) → C#CCC1C=C(CC(=O)NC)C1 + O (water) | -37.7 | -32.9 |
| C#CCC1C=C(CC(=O)O)C1 + Br (hydrogen bromide) → C#CCC1CC(CC(=O)O)C1Br | -91.0 | -45.5 |
| CCc1nc(S)cs1 + O[N+](=O)[O-] (nitric acid) → CCc1nc(S)c([N+](=O)[O-])s1 + O (water) | -111.1 | -100.7 |
| CCc1nc(S)cs1 + ClCl (chlorine) → Sc1csc(CCCl)n1 + Cl (hydrogen chloride) | -117.6 | -114.3 |
| CCc1nc(S)cs1 + ClCl (chlorine) → CC(Cl)c1nc(S)cs1 + Cl (hydrogen chloride) | -118.3 | -114.7 |
| CCc1nc(S)cs1 + ClCl (chlorine) → CCc1nc(S)c(Cl)s1 + Cl (hydrogen chloride) | -104.6 | -100.4 |
| CCc1nc(S)cs1 + C (methane) → CC (ethane) + Cc1nc(S)cs1 | 11.6 | 6.2 |
| C#CC1OC1Cc1ccccc1 + C (methane) → C#C (acetylene) + CC1OC1Cc1ccccc1 | 15.8 | 14.3 |
| C#CC1OC1Cc1ccccc1 + ClCl (chlorine) → C#CC1OC1(Cl)Cc1ccccc1 + Cl (hydrogen chloride) | -130.3 | -127.0 |
| C#CC1OC1Cc1ccccc1 + ClCl (chlorine) → C#CC1OC1Cc1ccccc1Cl + Cl (hydrogen chloride) | -124.8 | -121.4 |
| C#CC1OC1Cc1ccccc1 + [H][H] (hydrogen) → C=CC1OC1Cc1ccccc1 | -181.0 | -145.0 |
| C#CC1OC1Cc1ccccc1 + O[N+](=O)[O-] (nitric acid) → C#CC1OC1Cc1ccccc1[N+](=O)[O-] + O (water) | -119.7 | -112.3 |
| C#CC1OC1Cc1ccccc1 + O[N+](=O)[O-] (nitric acid) → C#CC1OC1Cc1ccc([N+](=O)[O-])cc1 + O (water) | -128.1 | -122.0 |
| C#CC1OC1Cc1ccccc1 + O (water) → C#CC(O)C(O)Cc1ccccc1 | -94.6 | -49.4 |
| C#CC1OC1Cc1ccccc1 + C (methane) → C#CC1OC1C + Cc1ccccc1 (toluene) | 12.3 | -0.5 |
| Nc1ccc(C=CCS)cc1 + Cl (hydrogen chloride) → Nc1ccc(C(Cl)CCS)cc1 | -52.5 | -5.5 |
| Nc1ccc(C=CCS)cc1 + Br (hydrogen bromide) → Nc1ccc(C(Br)CCS)cc1 | -62.4 | -14.7 |
| Nc1ccc(C=CCS)cc1 + Cl (hydrogen chloride) → Nc1ccc(CC(Cl)CS)cc1 | -57.9 | -10.2 |
| Nc1ccc(C=CCS)cc1 + Br (hydrogen bromide) → Nc1ccc(CC(Br)CS)cc1 | -63.9 | -16.5 |
| Nc1ccc(C=CCS)cc1 + ClCl (chlorine) → Nc1ccc(C=CC(S)Cl)cc1 + Cl (hydrogen chloride) | -115.2 | -112.6 |
| Nc1ccc(C=CCS)cc1 + O[N+](=O)[O-] (nitric acid) → Nc1ccc(C=CCS)cc1[N+](=O)[O-] + O (water) | -136.0 | -129.1 |
| Nc1ccc(C=CCS)cc1 + BrBr (bromine) → Nc1ccc(C(Br)C(Br)CS)cc1 | -111.7 | -60.0 |
| Nc1ccc(C=CCS)cc1 + C (methane) → CC=Cc1ccc(N)cc1 + CS (methanethiol) | 16.7 | 7.2 |
| C=CNC(N)C=C + BrBr (bromine) → C=CNC(N)C(Br)CBr | -121.2 | -73.5 |
| C=CNC(N)C=C + O (water) → C=CC(N)NC(C)O | -58.9 | -11.2 |
| C=CNC(N)C=C + ClCl (chlorine) → C=CNC(N)(Cl)C=C + Cl (hydrogen chloride) | -136.8 | -135.5 |
| C=CNC(N)C=C + O (water) → C=CNC(N)CCO | -45.8 | 2.3 |
| C=CNC(N)C=C + C (methane) → C=CC (propene) + C=CNCN | 20.9 | 11.2 |
| C=CNC(N)C=C + [H][H] (hydrogen) → C=CNC(N)CC | -128.7 | -93.5 |
| C=CNC(N)C=C + BrBr (bromine) → C=CC(N)NC(Br)CBr | -119.1 | -73.3 |
| C=CNC(N)C=C + C (methane) → C=C (ethylene) + C=CNC(C)N | 15.7 | 11.6 |
| NCc1cccc(C(=O)O)c1 + C (methane) → CN (methylamine) + Cc1cccc(C(=O)O)c1 | 17.3 | 6.9 |
| NCc1cccc(C(=O)O)c1 → NCc1ccccc1 (aminomethylbenzene) + O=C=O (carbon dioxide) | -14.9 | -60.3 |
| NCc1cccc(C(=O)O)c1 + ClCl (chlorine) → NC(Cl)c1cccc(C(=O)O)c1 + Cl (hydrogen chloride) | -140.9 | -136.3 |
| NCc1cccc(C(=O)O)c1 + ClCl (chlorine) → NCc1ccc(Cl)c(C(=O)O)c1 + Cl (hydrogen chloride) | -100.0 | -97.6 |
| NCc1cccc(C(=O)O)c1 + CO (methanol) → COC(=O)c1cccc(CN)c1 + O (water) | -20.3 | -15.0 |
| NCc1cccc(C(=O)O)c1 + O[N+](=O)[O-] (nitric acid) → NCc1ccc([N+](=O)[O-])c(C(=O)O)c1 + O (water) | -96.6 | -90.2 |
| NCc1cccc(C(=O)O)c1 + ClCl (chlorine) → NCc1cc(C(=O)O)ccc1Cl + Cl (hydrogen chloride) | -124.4 | -121.0 |
| NCc1cccc(C(=O)O)c1 + C (methane) → Cc1cccc(CN)c1 + O=CO (formic acid) | 43.5 | 31.5 |
| NCc1ncccc1S + ClCl (chlorine) → NCc1nc(Cl)ccc1S + Cl (hydrogen chloride) | -128.1 | -126.2 |
| NCc1ncccc1S + ClCl (chlorine) → NCc1ncc(Cl)cc1S + Cl (hydrogen chloride) | -119.1 | -117.2 |
| NCc1ncccc1S + O[N+](=O)[O-] (nitric acid) → NCc1nccc([N+](=O)[O-])c1S + O (water) | -106.2 | -99.2 |
| NCc1ncccc1S + ClCl (chlorine) → NC(Cl)c1ncccc1S + Cl (hydrogen chloride) | -143.1 | -141.1 |
| NCc1ncccc1S + C (methane) → CN (methylamine) + Cc1ncccc1S | 25.0 | 13.5 |
| NCc1ncccc1S + O[N+](=O)[O-] (nitric acid) → NCc1ncc([N+](=O)[O-])cc1S + O (water) | -118.1 | -112.5 |